Calculated bond lengths and angles of C[S@](=O)CN(C=O)CF (isolated molecules, atoms numbered as in the SMILES, hydrogens last)

bond: length (Å)
C1-S2: 1.790
S2=O3: 1.485
S2-C4: 1.825
C4-N5: 1.438
N5-C6: 1.370
C6=O7: 1.210
N5-C8: 1.422
C8-F9: 1.389
C1-H10: 1.087
C1-H11: 1.087
C1-H12: 1.088
C4-H13: 1.089
C4-H14: 1.089
C6-H15: 1.098
C8-H16: 1.084
C8-H17: 1.088

angle: value (degrees)
C1-S2-O3: 106.5
C1-S2-C4: 97.3
O3-S2-C4: 105.9
S2-C4-N5: 112.9
C4-N5-C6: 119.3
C4-N5-C8: 119.3
C6-N5-C8: 120.5
N5-C6-O7: 124.4
N5-C8-F9: 110.3